# Electron affinities of radicals (computed, gas phase, 298.15 K, machine-learned potential, ±0.5 kcal/mol)

radical                        anion                           electron affinity (kcal/mol)
C=C([O])C=COC(C)=O             C=C([O-])C=COC(C)=O             48.8
[CH2]C(=O)OC=CC(=C)O           C=C(O)C=COC([CH2-])=O           60.4
[CH2]C(=O)OCCCC                [CH2-]C(=O)OCCCC                40.6
C=CC1=CC=C([N+](=O)[O-])[N]1   C=Cc1ccc([N+](=O)[O-])[n-]1     73.4
N#C[C](O)Cc1ccc(C(F)(F)F)cc1   N#C[C-](O)Cc1ccc(C(F)(F)F)cc1   35.4
N#CC([O])Cc1ccc(C(F)(F)F)cc1   N#CC([O-])Cc1ccc(C(F)(F)F)cc1   76.8
[CH2]C(=O)C(C)CC(F)(F)F        [CH2-]C(=O)C(C)CC(F)(F)F        51.2
C[C](CC(F)(F)F)C(C)=O          CC(=O)[C-](C)CC(F)(F)F          44.4
[CH2]C(=O)Oc1c[nH]c(C(N)=O)n1  [CH2-]C(=O)Oc1c[nH]c(C(N)=O)n1  51.7
CC(=O)OC1=C[N]C(C(N)=O)=N1     CC(=O)Oc1c[n-]c(C(N)=O)n1       76.5
CC(=O)Oc1c[nH]c(C([NH])=O)n1   CC(=O)Oc1c[nH]c(C([NH-])=O)n1   77.6
CCC1=N[N]C(C(C)(C)C)=C1        CCc1cc(C(C)(C)C)[n-]n1          62.6
C1CC2CCNCCC2C[N]1              C1CC2CCNCCC2C[N-]1              20.9
C1CC2CCNCC2CC[N]1              C1CC2CCNCC2CC[N-]1              17.9
[C]#CC(O)COP(=O)(O)O           [C-]#CC(O)COP(=O)(O)O           89.5
C#CC(O)COP([O])(=O)O           C#CC(O)COP(=O)([O-])O           112.8
O=C[CH]C=CC(=O)CC=O            O=C[CH-]C=CC(=O)CC=O            68.7
O=C[CH]C(=O)C=CCC=O            O=C[CH-]C(=O)C=CCC=O            73.2
[O]c1ccns1                     [O-]c1ccns1                     63.6